# Bonds broken and formed, computed (gas phase, 298.15 K, bond dissociation enthalpies in kcal/mol, ±0.6 kcal/mol)

CC(CCC(=O)O)C(=O)OO + chlorine (ClCl) → O=C(O)CCCl + CC(Cl)C(=O)OO
Broken: C-C in CC(CCC(=O)O)C(=O)OO 83.1, Cl-Cl in chlorine (ClCl) 57.8
Formed: C-Cl in O=C(O)CCCl 84.0, C-Cl in CC(Cl)C(=O)OO 73.3
ΔH = 140.9 - 157.3 = -16.4 kcal/mol

CC(CCC(=O)O)Cc1ccccc1 + hydrogen ([H][H]) → O=C(O)CCCCc1ccccc1 + methane (C)
Broken: C-C in CC(CCC(=O)O)Cc1ccccc1 88.5, H-H in hydrogen ([H][H]) 104.1
Formed: C-H in O=C(O)CCCCc1ccccc1 99.0, C-H in methane (C) 104.7
ΔH = 192.6 - 203.7 = -11.1 kcal/mol